Geometry and vibrations (computed, isolated molecules, Å, at the energy minimum)

O=S(=O)([C@@H]1CN[C@@H]2CCSCN[C@H]12)[C@H]1CSCS1, C10H18N2O2S4

Frequencies (harmonic, cm-1): 29, 33, 49, 66, 80, 109, 166, 175, 207, 212, 230, 231, 244, 246, 281, 310, 315, 344, 399, 408, 426, 480, 494, 530, 552, 594, 606, 670, 682, 699, 714, 721, 735, 749, 759, 804, 831, 852, 862, 867, 886, 934, 941, 975, 988, 1010, 1016, 1039, 1048, 1080, 1111, 1125, 1142, 1145, 1166, 1172, 1177, 1181, 1205, 1216, 1220, 1238, 1242, 1256, 1269, 1288, 1311, 1318, 1321, 1335, 1345, 1348, 1359, 1376, 1395, 1407, 1450, 1456, 1474, 1477, 1485, 1489, 1524, 1527, 3000, 3016, 3031, 3036, 3047, 3056, 3060, 3073, 3080, 3094, 3098, 3100, 3105, 3128, 3129, 3145, 3503, 3534
Zero-point energy: 183.6 kcal/mol
Entropy at 298.15 K (vibrations below 60 cm^-1 counted as 60): 566.3 J/(mol K)
Rotational constants (GHz): 0.558, 0.180, 0.162

36
C10H18N2O2S4
O 1.052 -2.778 0.477
S 0.452 -1.650 -0.177
O -0.924 -1.720 -0.590
C 0.642 -0.265 0.934
C -0.003 -0.646 2.274
N -0.386 0.664 2.791
C -1.018 1.373 1.683
C -2.461 0.954 1.377
C -3.265 2.061 0.700
S -2.988 2.296 -1.070
C -1.179 2.378 -1.175
N -0.493 1.147 -0.829
C -0.009 1.096 0.538
C 1.447 -1.225 -1.616
C 2.927 -1.098 -1.231
S 3.953 -1.632 -2.613
C 2.924 -3.081 -2.864
S 1.200 -2.532 -2.851
H 1.718 -0.148 1.059
H -0.853 -1.316 2.102
H 0.698 -1.144 2.937
H -0.998 0.589 3.593
H -1.023 2.440 1.919
H -2.946 0.743 2.336
H -2.502 0.035 0.789
H -3.101 3.007 1.221
H -4.330 1.839 0.760
H -1.002 2.627 -2.222
H -0.795 3.198 -0.568
H -1.102 0.360 -1.022
H 0.777 1.848 0.624
H 1.033 -0.291 -1.991
H 3.181 -0.067 -0.996
H 3.137 -1.732 -0.370
H 3.133 -3.506 -3.843
H 3.100 -3.822 -2.087

O=S(=O)([C@@H]1CN[C@H]2CCSCN[C@H]21)[C@H]1CSCS1, C10H18N2O2S4

Frequencies (harmonic, cm-1): 20, 32, 50, 60, 66, 108, 144, 164, 184, 205, 210, 219, 238, 247, 277, 290, 318, 359, 391, 400, 428, 491, 506, 540, 552, 582, 604, 623, 678, 688, 714, 731, 749, 760, 766, 811, 830, 854, 858, 868, 882, 911, 936, 963, 985, 1015, 1027, 1038, 1050, 1083, 1099, 1112, 1130, 1146, 1161, 1168, 1177, 1192, 1204, 1212, 1215, 1220, 1243, 1250, 1256, 1290, 1311, 1312, 1315, 1328, 1335, 1344, 1371, 1385, 1392, 1411, 1444, 1456, 1476, 1479, 1483, 1503, 1509, 1526, 2978, 2996, 3038, 3040, 3054, 3061, 3072, 3076, 3082, 3096, 3102, 3104, 3106, 3129, 3137, 3144, 3536, 3540
Zero-point energy: 183.3 kcal/mol
Entropy at 298.15 K (vibrations below 60 cm^-1 counted as 60): 573.6 J/(mol K)
Rotational constants (GHz): 0.516, 0.186, 0.161

36
C10H18N2O2S4
O -1.615 0.957 2.810
S -1.385 1.051 1.396
O -1.529 2.310 0.723
C 0.256 0.437 1.082
C 1.304 1.319 1.752
N 2.494 0.899 1.019
C 2.135 0.921 -0.402
C 3.100 0.041 -1.180
C 2.971 0.106 -2.704
S 1.300 0.382 -3.337
C 0.330 -0.877 -2.458
N 0.383 -0.861 -1.003
C 0.643 0.436 -0.405
C -2.444 -0.138 0.556
C -2.297 -1.533 1.173
S -3.870 -2.404 1.066
C -4.757 -0.951 1.635
S -4.152 0.464 0.684
H 0.302 -0.571 1.496
H 1.049 2.375 1.606
H 1.398 1.118 2.815
H 3.286 1.496 1.214
H 2.151 1.937 -0.817
H 4.117 0.334 -0.910
H 2.996 -0.987 -0.832
H 3.397 -0.790 -3.157
H 3.525 0.960 -3.094
H -0.687 -0.671 -2.798
H 0.601 -1.875 -2.801
H 1.074 -1.525 -0.681
H 0.043 1.174 -0.937
H -2.143 -0.128 -0.490
H -1.542 -2.101 0.635
H -2.014 -1.439 2.221
H -4.602 -0.794 2.700
H -5.818 -1.070 1.423

O=S(=O)([C@@H]1Cc2ccccc21)[C@@H]1CC[C@@H]2CN[C@@]23CCCO[C@@H]13, C18H23NO3S

Frequencies (harmonic, cm-1): 22, 31, 41, 77, 99, 109, 114, 149, 182, 201, 235, 245, 252, 272, 294, 301, 329, 354, 377, 396, 399, 405, 460, 467, 483, 490, 511, 524, 543, 580, 589, 628, 650, 692, 697, 720, 764, 781, 813, 815, 827, 875, 882, 885, 898, 906, 914, 931, 954, 956, 968, 974, 985, 999, 1000, 1001, 1017, 1022, 1040, 1058, 1096, 1100, 1105, 1116, 1123, 1137, 1142, 1148, 1160, 1164, 1168, 1181, 1183, 1206, 1210, 1218, 1221, 1229, 1243, 1260, 1272, 1290, 1303, 1306, 1309, 1321, 1339, 1345, 1353, 1365, 1366, 1367, 1380, 1382, 1391, 1400, 1411, 1418, 1466, 1483, 1490, 1491, 1495, 1497, 1502, 1510, 1524, 1643, 1652, 2989, 2990, 3004, 3034, 3035, 3039, 3050, 3061, 3065, 3067, 3078, 3083, 3089, 3092, 3100, 3115, 3118, 3132, 3178, 3191, 3202, 3214, 3503
Zero-point energy: 244.6 kcal/mol
Entropy at 298.15 K (vibrations below 60 cm^-1 counted as 60): 587.4 J/(mol K)
Rotational constants (GHz): 0.526, 0.155, 0.147

46
C18H23NO3S
O 2.147 0.977 -1.289
S 1.910 -0.044 -0.304
O 3.022 -0.724 0.300
C 0.851 -1.250 -1.076
C 0.875 -2.707 -0.490
C 1.469 -3.123 -1.825
C 1.941 -4.196 -2.558
C 2.436 -3.888 -3.829
C 2.456 -2.580 -4.322
C 1.974 -1.502 -3.574
C 1.478 -1.830 -2.327
C 0.970 0.685 1.033
C 0.497 -0.366 2.037
C -0.481 0.269 3.020
C -1.758 0.701 2.316
C -2.512 -0.440 1.602
N -1.940 -0.004 0.301
C -1.530 1.294 0.900
C -2.474 2.433 0.541
C -2.021 3.751 1.154
C -0.569 3.990 0.792
O 0.238 2.906 1.223
C -0.095 1.687 0.563
H -0.137 -0.800 -1.167
H -0.114 -3.098 -0.256
H 1.543 -2.823 0.361
H 1.946 -5.212 -2.189
H 2.828 -4.682 -4.450
H 2.864 -2.402 -5.308
H 2.008 -0.489 -3.946
H 1.750 1.295 1.498
H 1.364 -0.773 2.553
H 0.005 -1.192 1.522
H -0.726 -0.439 3.813
H -0.012 1.136 3.489
H -2.373 1.319 2.968
H -2.232 -1.455 1.886
H -3.597 -0.342 1.662
H -2.630 0.102 -0.434
H -3.487 2.174 0.858
H -2.488 2.529 -0.551
H -2.112 3.712 2.241
H -2.639 4.576 0.797
H -0.168 4.874 1.282
H -0.461 4.115 -0.293
H -0.015 1.837 -0.522

O=S(=O)([C@@H]1Cc2ccccc21)[C@@H]1CC[C@@H]2CN[C@]23CCCO[C@H]13, C18H23NO3S

Frequencies (harmonic, cm-1): 32, 38, 56, 82, 87, 139, 152, 176, 195, 209, 231, 241, 249, 259, 272, 286, 304, 318, 360, 396, 410, 441, 456, 465, 482, 492, 508, 536, 581, 587, 600, 645, 662, 684, 716, 719, 739, 765, 776, 812, 826, 862, 871, 880, 886, 898, 906, 931, 942, 952, 960, 965, 980, 996, 1000, 1005, 1014, 1021, 1024, 1056, 1063, 1096, 1105, 1121, 1122, 1149, 1155, 1158, 1160, 1168, 1170, 1182, 1206, 1210, 1215, 1219, 1228, 1232, 1251, 1256, 1267, 1278, 1295, 1307, 1310, 1317, 1335, 1347, 1353, 1360, 1364, 1366, 1373, 1381, 1391, 1405, 1425, 1428, 1468, 1484, 1489, 1495, 1498, 1508, 1522, 1526, 1530, 1643, 1650, 3029, 3033, 3038, 3044, 3053, 3055, 3057, 3072, 3077, 3080, 3088, 3096, 3102, 3114, 3116, 3125, 3134, 3141, 3177, 3185, 3197, 3205, 3494
Zero-point energy: 245.1 kcal/mol
Entropy at 298.15 K (vibrations below 60 cm^-1 counted as 60): 583.6 J/(mol K)
Rotational constants (GHz): 0.450, 0.178, 0.160

46
C18H23NO3S
O 2.085 -1.345 -1.490
S 0.672 -1.101 -1.578
O 0.071 -0.995 -2.880
C -0.176 -2.381 -0.679
C -0.350 -3.677 -1.556
C -1.843 -3.435 -1.428
C -3.087 -3.930 -1.771
C -4.181 -3.195 -1.305
C -4.023 -2.038 -0.536
C -2.760 -1.552 -0.189
C -1.689 -2.287 -0.664
C 0.247 0.409 -0.712
C 0.926 1.578 -1.466
C 0.507 2.976 -0.917
C -0.092 2.746 0.449
C -0.186 3.612 1.718
N 0.008 2.344 2.491
C 0.717 1.775 1.307
C 2.222 2.057 1.368
C 2.919 0.937 2.127
C 2.661 -0.360 1.393
O 1.267 -0.657 1.358
C 0.414 0.353 0.855
H 0.336 -2.493 0.273
H 0.032 -4.574 -1.074
H 0.052 -3.590 -2.563
H -3.228 -4.824 -2.361
H -5.182 -3.528 -1.541
H -4.905 -1.512 -0.198
H -2.657 -0.664 0.421
H -0.825 0.474 -0.909
H 2.006 1.451 -1.413
H 0.658 1.491 -2.517
H 1.382 3.624 -0.869
H -0.208 3.447 -1.591
H -1.082 2.300 0.330
H 0.643 4.317 1.813
H -1.126 4.120 1.918
H 0.592 2.439 3.315
H 2.389 3.027 1.836
H 2.656 2.108 0.369
H 2.540 0.862 3.149
H 3.993 1.120 2.183
H 3.058 -0.313 0.376
H 3.113 -1.210 1.898
H -0.565 0.093 1.260

O=S(=O)([C@@H]1OCC[C@H]1OC(F)(F)F)C(F)(F)c1nncn1C(F)F, C9H8F7N3O4S

Frequencies (harmonic, cm-1): 7, 19, 34, 39, 48, 58, 80, 85, 96, 113, 128, 137, 185, 204, 213, 229, 242, 246, 267, 283, 311, 347, 360, 372, 405, 454, 466, 487, 533, 544, 576, 613, 629, 640, 660, 672, 678, 708, 718, 765, 813, 832, 864, 869, 891, 932, 939, 949, 971, 993, 1044, 1047, 1078, 1111, 1126, 1138, 1143, 1151, 1195, 1203, 1206, 1218, 1225, 1237, 1261, 1263, 1272, 1302, 1318, 1325, 1356, 1370, 1377, 1394, 1401, 1427, 1448, 1474, 1485, 1531, 1534, 1554, 3079, 3090, 3104, 3129, 3135, 3157, 3203, 3284
Zero-point energy: 127.4 kcal/mol
Entropy at 298.15 K (vibrations below 60 cm^-1 counted as 60): 651.4 J/(mol K)
Rotational constants (GHz): 0.425, 0.144, 0.140

32
C9H8F7N3O4S
O 1.491 -1.360 -0.629
S 1.472 -0.495 0.517
O 2.676 0.021 1.087
C 0.313 0.882 0.203
O -0.772 0.425 -0.532
C -0.616 0.776 -1.925
C 0.761 1.421 -2.048
C 1.025 1.936 -0.646
O 0.329 3.183 -0.499
C 0.861 4.036 0.395
F 2.088 4.430 0.043
F 0.083 5.095 0.465
F 0.966 3.497 1.613
C 0.582 -1.458 1.836
F 0.708 -0.792 2.980
F 1.246 -2.629 1.927
C -0.857 -1.670 1.513
N -1.813 -0.957 2.036
N -2.991 -1.357 1.442
C -2.691 -2.285 0.578
N -1.345 -2.531 0.569
C -0.672 -3.483 -0.261
F -1.074 -3.300 -1.530
F -1.046 -4.725 0.095
H 0.000 1.242 1.183
H -1.419 1.466 -2.174
H -0.710 -0.132 -2.515
H 0.795 2.225 -2.777
H 1.512 0.674 -2.295
H 2.078 2.056 -0.403
H -3.384 -2.812 -0.053
H 0.404 -3.378 -0.193

O=S(=O)(/C=C/C1CCC1)Nc1ccccc1, C12H15NO2S

Frequencies (harmonic, cm-1): 15, 27, 38, 79, 101, 126, 137, 196, 222, 240, 277, 306, 331, 401, 414, 450, 488, 509, 542, 560, 593, 626, 642, 651, 707, 766, 775, 790, 819, 839, 849, 856, 903, 912, 926, 940, 960, 980, 986, 996, 1006, 1018, 1039, 1050, 1104, 1114, 1148, 1173, 1186, 1200, 1203, 1238, 1247, 1252, 1260, 1266, 1277, 1282, 1302, 1324, 1348, 1379, 1392, 1439, 1484, 1492, 1508, 1518, 1533, 1641, 1651, 1681, 3047, 3058, 3062, 3071, 3121, 3126, 3139, 3160, 3172, 3188, 3193, 3197, 3210, 3223, 3572
Zero-point energy: 159.1 kcal/mol
Entropy at 298.15 K (vibrations below 60 cm^-1 counted as 60): 511.5 J/(mol K)
Rotational constants (GHz): 0.522, 0.449, 0.292

31
C12H15NO2S
O 0.649 -1.560 -2.977
S -0.653 -1.052 -2.700
O -1.777 -1.384 -3.511
C -1.033 -1.382 -1.031
C -0.094 -1.805 -0.185
C -0.291 -1.988 1.275
C 0.529 -1.068 2.220
C -0.685 -1.070 3.174
C -1.569 -1.486 1.978
N -0.574 0.602 -2.762
C 0.215 1.327 -1.832
C -0.375 2.348 -1.090
C 0.380 3.068 -0.171
C 1.721 2.757 0.028
C 2.304 1.737 -0.716
C 1.564 1.027 -1.655
H -2.051 -1.153 -0.745
H 0.895 -2.008 -0.582
H -0.100 -3.030 1.542
H 1.481 -1.441 2.589
H 0.674 -0.088 1.763
H -0.609 -1.873 3.906
H -0.928 -0.142 3.684
H -1.967 -0.606 1.472
H -2.372 -2.199 2.148
H -1.499 0.981 -2.912
H -1.424 2.576 -1.229
H -0.085 3.862 0.396
H 2.306 3.309 0.749
H 3.349 1.497 -0.578
H 2.018 0.246 -2.246